Conformers (calculated, isolated molecules, atoms numbered as in the SMILES, hydrogens last, ±0.4 kJ/mol):

Cc1nc(S)ccc1[C@H](Cl)OCCC[C@@H]1CC[C@@H](C(N)=O)SC1

| conformer | shape | energy above the lowest (kJ/mol) |
| --- | --- | --- |
| 1 | N3-C4-S5-H27 -1°; C7-C8-C9-Cl10 97°; C8-C9-O11-C12 -169°; C9-O11-C12-C13 173°; O11-C12-C13-C14 -63°; C14 on C15 equatorial; C19 on C18 equatorial | 0.00 |
| 2 | N3-C4-S5-H27 1°; C7-C8-C9-Cl10 -104°; C8-C9-O11-C12 -167°; C9-O11-C12-C13 178°; O11-C12-C13-C14 -176°; C14 on C15 equatorial; C19 on C18 equatorial | 4.27 |
| 3 | N3-C4-S5-H27 -1°; C7-C8-C9-Cl10 -105°; C8-C9-O11-C12 -170°; C9-O11-C12-C13 172°; O11-C12-C13-C14 -66°; C14 on C15 equatorial; C19 on C18 equatorial | 10.00 |
| 4 | N3-C4-S5-H27 -1°; C7-C8-C9-Cl10 -105°; C8-C9-O11-C12 -170°; C9-O11-C12-C13 172°; O11-C12-C13-C14 -58° | 13.02 |
| 5 | N3-C4-S5-H27 0°; C7-C8-C9-Cl10 -113°; C8-C9-O11-C12 -158°; C9-O11-C12-C13 154°; O11-C12-C13-C14 -55° | 18.43 |

Cc1nc(S)n(CCc2c(C)cc(Cl)cc2Cl)n1

| conformer | shape | energy above the lowest (kJ/mol) |
| --- | --- | --- |
| 1 | N3-C4-S5-H22 21°; C4-N6-C7-C8 -93°; N6-C7-C8-C9 66°; C7-C8-C9-C10 -99° | 0.00 |
| 2 | N3-C4-S5-H22 -132°; C4-N6-C7-C8 -97°; N6-C7-C8-C9 68°; C7-C8-C9-C10 -98° | 2.47 |
| 3 | N3-C4-S5-H22 5°; C4-N6-C7-C8 -83°; N6-C7-C8-C9 -67°; C7-C8-C9-C10 99° | 7.97 |
| 4 | N3-C4-S5-H22 -5°; C4-N6-C7-C8 90°; N6-C7-C8-C9 176°; C7-C8-C9-C10 -94° | 9.27 |

Cc1nc(SCCl)nnc1Cl

| conformer | shape | energy above the lowest (kJ/mol) |
| --- | --- | --- |
| 1 | N3-C4-S5-C6 -174°; C4-S5-C6-Cl7 79° | 0.00 |
| 2 | N3-C4-S5-C6 7°; C4-S5-C6-Cl7 77° | 1.57 |
| 3 | N3-C4-S5-C6 -180°; C4-S5-C6-Cl7 180° | 3.76 |
| 4 | N3-C4-S5-C6 0°; C4-S5-C6-Cl7 179° | 9.38 |

Cc1nc(SCOC(=O)c2ccc3c(c2)CCCC3)[nH]c1C

| conformer | shape | energy above the lowest (kJ/mol) |
| --- | --- | --- |
| 1 | N3-C4-S5-C6 132°; C4-S5-C6-O7 120°; S5-C6-O7-C8 -83°; C6-O7-C8-O9 -5°; O7-C8-C10-C11 175°; hydrogen bond N20-H···O9 1.91 Å | 0.00 |
| 2 | N3-C4-S5-C6 133°; C4-S5-C6-O7 119°; S5-C6-O7-C8 -84°; C6-O7-C8-O9 -4°; O7-C8-C10-C11 172°; hydrogen bond N20-H···O9 1.91 Å | 0.04 |
| 3 | N3-C4-S5-C6 171°; C4-S5-C6-O7 92°; S5-C6-O7-C8 -109°; C6-O7-C8-O9 -1°; O7-C8-C10-C11 174°; hydrogen bond N20-H···O9 1.89 Å | 3.98 |
| 4 | N3-C4-S5-C6 -75°; C4-S5-C6-O7 -58°; S5-C6-O7-C8 -80°; C6-O7-C8-O9 -12°; O7-C8-C10-C11 173° | 4.03 |
| 5 | N3-C4-S5-C6 -86°; C4-S5-C6-O7 -60°; S5-C6-O7-C8 -80°; C6-O7-C8-O9 -12°; O7-C8-C10-C11 175° | 4.36 |

Cc1nc([Si](C)(C)C)cnc1C(N)=O

| conformer | shape | energy above the lowest (kJ/mol) |
| --- | --- | --- |
| 1 | N3-C4-Si5-C6 61°; N10-C11-C12-N13 3°; C11-C12-N13-H28 -3° | 0.00 |
| 2 | N3-C4-Si5-C6 0°; N10-C11-C12-N13 -1°; C11-C12-N13-H28 1° | 4.05 |

Cc1nc2c(/C(Br)=N/OC(=O)O)onc2nc1[N+](=O)[O-]

| conformer | shape | energy above the lowest (kJ/mol) |
| --- | --- | --- |
| 1 | C4-C5-C6-Br7 180°; C6-N8-O9-C10 -180°; N8-O9-C10-O11 180°; O9-C10-O12-H24 0°; N16-C17-N18-O19 -108°; hydrogen bond O12-H···N8 1.86 Å | 0.00 |
| 2 | C4-C5-C6-Br7 -180°; C6-N8-O9-C10 180°; N8-O9-C10-O11 -180°; O9-C10-O12-H24 0°; N16-C17-N18-O19 -91°; hydrogen bond O12-H···N8 1.87 Å | 0.07 |
| 3 | C4-C5-C6-Br7 -2°; C6-N8-O9-C10 -180°; N8-O9-C10-O11 -180°; O9-C10-O12-H24 0°; N16-C17-N18-O19 81°; hydrogen bond O12-H···N8 1.89 Å | 6.02 |
| 4 | C4-C5-C6-Br7 -174°; C6-N8-O9-C10 -179°; N8-O9-C10-O11 1°; O9-C10-O12-H24 -180°; N16-C17-N18-O19 -70° | 6.62 |
| 5 | C4-C5-C6-Br7 -1°; C6-N8-O9-C10 -179°; N8-O9-C10-O11 1°; O9-C10-O12-H24 -180°; N16-C17-N18-O19 -91° | 9.86 |